Isomers (computed, isolated molecules, 298.15 K, ±0.011 eV)

C12H24N3O4P

isomer: ΔH relative to the lowest isomer listed (eV)
- CP(C)[C@H]1C[C@]2(NO)[C@H](C[C@@H]2OCCO)N[C@H]1/C=N\O: 0.594
- CP(C)[C@H]1C[C@]2(NO)[C@@H](C[C@H]2OCCO)N[C@H]1/C=N/O: 0.204
- CP(C)[C@H]1C[C@]2(NO)[C@@H](C[C@H]2OCCO)N[C@H]1/C=N\O: 0.194
- CP(C)[C@H]1C[C@]2(NO)[C@H](OCCO)C[C@@H]2N[C@@H]1/C=N\O: 0.000

C8H14ClNO

- C=C[C@H](CCl)OC/C=C\CN: 0.043
- C=C[C@H](CCl)OC/C=C/CN: 0.000

C10H17F3

- CC(C)[C@H]1CCCC[C@H]1C(F)(F)F: 0.096
- CC(C)[C@H]1CCCC[C@@H]1C(F)(F)F: 0.000

C9H8BF3O3

- OB(O)c1cccc(/C=C/OC(F)(F)F)c1: 0.018
- OB(O)c1cccc(/C=C\OC(F)(F)F)c1: 0.000

C19H32N2O2S

- C#CCC[C@H]1O[C@H]2CC[C@]3(C)CC[C@H](SC)N[C@@H]3N[C@H]2C[C@@H]1CO: 0.258
- C#CCC[C@H]1O[C@H]2CC[C@@]3(C)CC[C@H](SC)N[C@@H]3N[C@H]2C[C@@H]1CO: 0.208
- C#CCC[C@H]1O[C@H]2CC[C@]3(C)CC[C@H](SC)N[C@H]3N[C@H]2C[C@@H]1CO: 0.192
- C#CCC[C@H]1O[C@H]2CC[C@]3(C)CC[C@@H](SC)N[C@@H]3N[C@@H]2C[C@H]1CO: 0.000

C12H14ClNO2

- CN(C)CC(=O)/C=C(/O)c1ccc(Cl)cc1: 0.596
- CN(C)CC(=O)/C=C(\O)c1ccc(Cl)cc1: 0.000